Calculated positions (Å), relaxed molecules. Atoms in the order of the SMILES, hydrogens last

N#Cc1ccc(C2=C[C@H]2C(F)(F)F)cc1

Double bond: C7=C8
Triple bond: N1#C2
Aromatic bonds: C3:C4, C3:C15, C4:C5, C5:C6, C6:C14, C14:C15

Positions:
N1 5.395 0.878 -0.113
C2 4.271 0.601 -0.099
C3 2.879 0.256 -0.083
C4 2.478 -0.987 0.417
C5 1.135 -1.319 0.431
C6 0.183 -0.416 -0.052
C7 -1.219 -0.753 -0.043
C8 -2.217 -1.542 0.220
C9 -2.566 -0.251 -0.452
C10 -3.217 0.857 0.323
F11 -2.845 2.060 -0.148
F12 -4.553 0.805 0.230
F13 -2.903 0.825 1.619
C14 0.589 0.825 -0.546
C15 1.933 1.163 -0.563
H16 3.221 -1.677 0.788
H17 0.815 -2.277 0.815
H18 -2.617 -2.461 0.604
H19 -2.857 -0.227 -1.499
H20 -0.155 1.520 -0.909
H21 2.256 2.122 -0.942

CP(C)/C=C\C(N)=O

Double bonds: C4=C5, C6=O8

C4=C5 Z: P2 and C6 on the same side

Positions:
C1 1.793 0.860 -0.130
P2 0.372 0.500 -1.240
C3 1.245 -0.592 -2.441
C4 -0.498 -0.820 -0.339
C5 -1.232 -0.722 0.779
C6 -1.425 0.560 1.491
N7 -2.285 0.508 2.550
O8 -0.859 1.590 1.168
H9 2.254 -0.054 0.244
H10 1.456 1.473 0.699
H11 2.530 1.416 -0.709
H12 0.520 -1.049 -3.114
H13 1.919 0.016 -3.044
H14 1.824 -1.377 -1.953
H15 -0.472 -1.797 -0.815
H16 -1.740 -1.597 1.169
H17 -2.867 -0.292 2.702
H18 -2.536 1.377 2.983

COC(=O)C[C@H](C)OC(=O)C[S@](C)=O

Double bonds: C3=O4, C9=O10, S12=O14

C6 [C@H]: H20, C7, O8 anticlockwise seen from C5

Positions:
C1 -0.222 3.230 -0.695
O2 0.767 2.514 0.055
C3 1.099 1.325 -0.457
O4 0.709 0.917 -1.523
C5 1.981 0.555 0.486
C6 1.169 -0.117 1.590
C7 2.059 -0.808 2.596
O8 0.340 -1.149 1.009
C9 -0.896 -0.800 0.622
O10 -1.356 0.310 0.726
C11 -1.616 -1.971 0.026
S12 -1.143 -2.293 -1.714
C13 -1.905 -0.827 -2.407
O14 -1.985 -3.441 -2.117
H15 -0.351 4.174 -0.178
H16 -1.151 2.664 -0.699
H17 0.117 3.390 -1.714
H18 2.689 1.238 0.952
H19 2.517 -0.204 -0.079
H20 0.518 0.613 2.068
H21 2.694 -0.077 3.094
H22 1.456 -1.315 3.347
H23 2.692 -1.544 2.103
H24 -2.691 -1.810 0.040
H25 -1.353 -2.894 0.538
H26 -1.404 0.060 -2.025
H27 -1.767 -0.898 -3.483
H28 -2.965 -0.840 -2.160

N=C(CCN)OCc1ccc(C(F)(F)F)cc1

Double bond: N1=C2
Aromatic bonds: C8:C9, C8:C17, C9:C10, C10:C11, C11:C16, C16:C17

Positions:
N1 0.112 -1.555 1.485
C2 0.824 -0.556 1.798
C3 2.293 -0.517 2.134
C4 3.110 -1.645 1.527
N5 2.723 -2.940 2.090
O6 0.303 0.691 1.892
C7 -1.099 0.811 1.611
C8 -1.357 0.933 0.136
C9 -1.091 2.139 -0.516
C10 -1.315 2.270 -1.877
C11 -1.815 1.187 -2.597
C12 -2.059 1.358 -4.066
F13 -2.981 2.301 -4.308
F14 -0.946 1.744 -4.709
F15 -2.481 0.234 -4.649
C16 -2.088 -0.016 -1.961
C17 -1.854 -0.141 -0.596
H18 0.691 -2.392 1.527
H19 2.686 0.442 1.798
H20 2.394 -0.525 3.223
H21 2.928 -1.683 0.453
H22 4.171 -1.416 1.669
H23 2.939 -2.968 3.079
H24 3.252 -3.685 1.657
H25 -1.626 -0.045 2.027
H26 -1.399 1.721 2.125
H27 -0.705 2.976 0.049
H28 -1.109 3.204 -2.380
H29 -2.473 -0.851 -2.528
H30 -2.031 -1.081 -0.094